Bond lengths and angles of CS(=O)(=O)[C@@H]1CC[C@@H](Br)[C@H](C(=O)O)C1, calculated (gas phase, atoms numbered as in the SMILES, hydrogens last)

bond: length (Å)
- C1-S2: 1.767
- S2=O3: 1.434
- S2=O4: 1.435
- S2-C5: 1.790
- C5-C6: 1.527
- C6-C7: 1.527
- C7-C8: 1.516
- C8-Br9: 1.953
- C8-C10: 1.518
- C10-C11: 1.510
- C11=O12: 1.201
- C11-O13: 1.346
- C10-C14: 1.540
- C14-C5: 1.523

angle: value (degrees)
- C1-S2-O3: 107.5
- C1-S2-O4: 108.1
- C1-S2-C5: 104.7
- O3-S2-O4: 120.1
- O3-S2-C5: 107.4
- O4-S2-C5: 108.1
- S2-C5-C6: 107.8
- S2-C5-C14: 111.8
- C6-C5-C14: 111.0
- C5-C6-C7: 110.0
- C6-C7-C8: 110.8
- C7-C8-Br9: 109.4
- C7-C8-C10: 111.8
- Br9-C8-C10: 109.3